## Bond dissociation enthalpies, computed (gas phase, 298.15 K, from a machine-learned potential, ±0.02 eV)

### COC(=O)c1cc(Cc2ccccc2)ccn1

bond  radicals formed                                       bond dissociation enthalpy (eV)
C-O   [CH3] (methyl radical) + [O]C(=O)c1cc(Cc2ccccc2)ccn1  3.781
C-O   C[O] (methoxy radical) + O=[C]c1cc(Cc2ccccc2)ccn1     4.351
C-C   CO[C]=O + [c]1cc(Cc2ccccc2)ccn1                       4.350
C-C   COC(=O)c1c[c]ccn1 + [CH2]c1ccccc1 (benzyl radical)    3.954
C-C   [CH2]c1ccnc(C(=O)OC)c1 + [c]1ccccc1 (phenyl radical)  3.978
C-H   [CH2]OC(=O)c1cc(Cc2ccccc2)ccn1 + [H] (hydrogen atom)  4.293
C-H   COC(=O)c1[c]c(Cc2ccccc2)ccn1 + [H] (hydrogen atom)    4.970
C-H   COC(=O)c1cc([CH]c2ccccc2)ccn1 + [H] (hydrogen atom)   3.625
C-H   COC(=O)c1cc(Cc2[c]cccc2)ccn1 + [H] (hydrogen atom)    4.887
C-H   COC(=O)c1cc(Cc2c[c]ccc2)ccn1 + [H] (hydrogen atom)    4.888
C-H   COC(=O)c1cc(Cc2cc[c]cc2)ccn1 + [H] (hydrogen atom)    4.901
C-H   COC(=O)c1cc(Cc2ccccc2)[c]cn1 + [H] (hydrogen atom)    4.929
C-H   COC(=O)c1cc(Cc2ccccc2)c[c]n1 + [H] (hydrogen atom)    4.657

### COC(=O)c1cc(F)ccn1

bond  radicals formed                               bond dissociation enthalpy (eV)
C-O   [CH3] (methyl radical) + [O]C(=O)c1cc(F)ccn1  3.823
C-O   C[O] (methoxy radical) + O=[C]c1cc(F)ccn1     4.378
C-C   CO[C]=O + Fc1c[c]ncc1                         4.344
C-F   COC(=O)c1c[c]ccn1 + [F] (fluorine atom)       5.470
C-H   [CH2]OC(=O)c1cc(F)ccn1 + [H] (hydrogen atom)  4.304
C-H   COC(=O)c1[c]c(F)ccn1 + [H] (hydrogen atom)    5.092
C-H   COC(=O)c1cc(F)[c]cn1 + [H] (hydrogen atom)    5.034
C-H   COC(=O)c1cc(F)c[c]n1 + [H] (hydrogen atom)    4.683

### COC(=O)c1cc(N(C)C)ccn1

bond  radicals formed                                   bond dissociation enthalpy (eV)
C-O   [CH3] (methyl radical) + CN(C)c1ccnc(C([O])=O)c1  3.758
C-O   C[O] (methoxy radical) + CN(C)c1ccnc([C]=O)c1     4.340
C-C   CO[C]=O + CN(C)c1c[c]ncc1                         4.367
C-N   COC(=O)c1c[c]ccn1 + C[N]C                         4.250
C-N   C[N]c1ccnc(C(=O)OC)c1 + [CH3] (methyl radical)    3.267
C-H   [CH2]OC(=O)c1cc(N(C)C)ccn1 + [H] (hydrogen atom)  4.288
C-H   COC(=O)c1[c]c(N(C)C)ccn1 + [H] (hydrogen atom)    4.923
C-H   [CH2]N(C)c1ccnc(C(=O)OC)c1 + [H] (hydrogen atom)  3.937
C-H   COC(=O)c1cc(N(C)C)[c]cn1 + [H] (hydrogen atom)    4.871
C-H   COC(=O)c1cc(N(C)C)c[c]n1 + [H] (hydrogen atom)    4.650